Calculated molecules in contact (gas phase, best geometry found, against the relaxed molecules far apart, ±0.1 kcal/mol)

{"pair": "C=C[C@@H](O)C=O with methyl formate (COC=O)", "binding_energy_kcal_per_mol": 5.4}